# Vibrations of NCCC(=O)[C@@H](O)S, C4H9NO2S, calculated (isolated molecules, harmonic)

Frequencies (harmonic, cm-1): 39, 64, 142, 182, 211, 233, 284, 304, 348, 398, 455, 490, 548, 667, 694, 845, 862, 891, 933, 966, 1062, 1069, 1120, 1135, 1197, 1234, 1276, 1303, 1357, 1402, 1429, 1446, 1450, 1509, 1659, 1757, 2692, 3013, 3033, 3087, 3092, 3102, 3516, 3601, 3711
Zero-point energy: 85.5 kcal/mol
Entropy at 298.15 K (vibrations below 60 cm^-1 counted as 60): 404.2 J/(mol K)
Rotational constants (GHz): 2.746, 1.023, 0.883